Geometry, computed (isolated molecules, Å, at the energy minimum):

26
C9H12O5
H -0.7364 1.5551 3.7006
C 1.3299 0.1147 -0.1277
C 0.7528 0.0046 1.2485
H 1.5827 0.0321 1.9590
H -3.2782 1.0314 2.3017
C 0.1460 -1.4939 -2.4410
C -0.2723 1.0757 1.5322
O 3.5807 -1.9234 -1.7650
C 2.5516 -1.3390 -1.6121
O -0.5736 -1.5125 -3.5742
H -1.4772 -1.7445 -3.3247
H 0.3121 -0.9915 1.3245
H 1.9284 -1.6876 -3.5883
C -1.6119 1.0378 0.7638
O 2.2255 -0.9102 -0.3495
H -2.4032 2.5622 2.1216
C -1.0794 0.9771 2.8455
C -2.3157 1.4785 2.0663
O -0.3208 -1.7482 -1.3622
H 0.1775 2.0647 1.4390
C 1.5723 -1.1119 -2.7386
H -1.7044 1.6670 -0.1175
H -1.2022 -0.0648 3.1443
H 1.5746 -0.0580 -3.0137
O 1.1116 0.9733 -0.9327
H -1.8706 0.0113 0.5001

Structure: O=C(O)CC(=O)OC(=O)CC1CCC1

23
C7H10O6
C -0.8662 0.2695 -0.8895
O 0.8396 -2.8959 -0.1360
O -1.8755 2.8243 -1.9060
C 1.0641 -0.5073 1.1659
C 0.4832 0.8892 -0.6642
O 0.1022 -0.2079 1.8121
O 0.8502 1.9311 -1.1169
H 2.4453 -4.4876 0.2251
H -1.2157 3.0283 0.0426
C 2.0378 -1.6016 1.5026
H -1.9951 0.8885 0.8449
O 2.6883 -3.7532 0.8038
H -1.0042 0.2948 -1.9710
H -0.9352 2.7838 -2.1024
C -2.0181 1.0418 -0.2338
H -2.9562 2.9662 -0.2037
H -0.8679 -0.7685 -0.5688
O 1.4336 0.1194 0.0213
C -2.0087 2.5364 -0.5247
C 1.7659 -2.7964 0.6226
H 3.0631 -1.2713 1.3480
H -2.9428 0.6083 -0.6147
H 1.9122 -1.8921 2.5427

Structure: O=C(O)CC(=O)OC(=O)CCCO

19
C6H7FO5
F -0.3237 -0.0855 4.0694
C 0.0735 -0.6002 2.8459
H 1.0791 -0.2419 2.6375
C -0.9040 -0.1357 1.7922
H 0.0913 -1.6851 2.9244
O 0.3902 -1.3848 0.1970
H 2.5670 2.0509 -1.7146
C 1.0006 1.0507 -1.5534
C -1.1729 -0.2578 -1.8358
H -0.9145 0.9518 1.7224
O -2.0745 -0.3475 -2.6097
C -0.5410 -0.6725 0.4459
H 0.8185 -0.9695 -2.1139
H -1.9178 -0.4540 2.0353
C 0.2577 -0.0484 -2.2684
O 2.1204 1.3618 -2.2235
O 0.6764 1.5886 -0.5279
O -1.4646 -0.2839 -0.4890
H 0.2383 0.1629 -3.3338

Structure: O=C(O)CC(=O)OC(=O)CCF

26
C11H10O5
H -2.7872 -0.1072 -2.6157
C -0.0911 -0.0088 3.0317
O 0.2675 1.0310 -1.9215
H 2.5258 1.1890 -0.8157
C 0.9687 -1.1004 1.1624
H -0.6544 -0.0643 3.9524
H 0.0641 2.1337 3.0661
C -0.9675 0.9247 -2.5531
H 1.3393 2.2584 0.9556
C 0.2380 -1.1731 2.3431
O -1.8980 0.2678 -0.0215
C 1.0411 1.2968 1.3513
C 1.0872 -0.0552 -1.7665
O -1.7596 -1.9227 -0.4965
O 0.9855 -1.0585 -2.4113
C 2.0873 0.2034 -0.6715
O -1.3481 1.8481 -3.1991
H -1.3779 -1.1467 -2.8970
C 0.3153 1.2267 2.5350
H 2.8605 -0.5564 -0.7470
C 1.3731 0.1348 0.6586
H -0.0787 -2.1356 2.7183
C -1.7981 -0.7787 -0.8571
C -1.7698 -0.3297 -2.2998
H 1.2032 -2.0050 0.6165
H -1.8263 -0.0721 0.8825

Structure: O=C(O)CC(=O)OC(=O)Cc1ccccc1

23
C7H10O6
C -2.6831 0.5022 1.3101
O -0.2563 -1.3807 -0.6064
C 3.3054 -0.2084 -0.9512
C -2.2434 -0.6795 0.4678
H -2.5396 -0.5633 -0.5712
O -1.3054 1.8573 -0.1237
C 1.1431 -1.4316 -0.7301
O -0.0697 -0.5935 1.4928
O -2.5343 2.8543 1.4620
O 1.6726 -2.4949 -0.8231
H -2.0968 3.6236 1.0763
H -2.3598 0.3878 2.3444
C 1.7940 -0.0910 -0.8695
H 1.3925 0.3655 -1.7767
H 1.4853 0.5347 -0.0325
H -2.6938 -1.5986 0.8446
C -0.7509 -0.8493 0.5377
H 3.4442 -1.8172 -1.9962
H 3.7363 0.7879 -1.0169
H 3.6863 -0.6823 -0.0432
O 3.7307 -0.9061 -2.1038
C -2.0898 1.7811 0.7876
H -3.7675 0.6022 1.3213

Structure: O=C(O)CCC(=O)OC(=O)CCO

20
C6H8O5S
C -0.3214 -1.5737 2.2785
C 0.2602 1.4712 -1.8025
C -0.5706 -0.8298 -1.3095
O -0.5056 -2.5711 2.8999
O 1.2513 -0.5551 0.2374
O -0.6432 -1.5840 0.9168
C 0.2011 0.0447 -2.2748
O -0.3546 1.9230 -0.8693
C 0.1366 -0.9391 0.0120
S -1.0413 1.0950 2.5550
H 0.1631 -0.4017 3.9415
C 0.1217 -0.2593 2.8660
H 1.1071 0.0030 2.4961
H -1.5700 -0.4398 -1.1242
H -0.6882 -1.8389 -1.7058
H -0.2680 0.0427 -3.2589
H -0.6274 1.3961 1.3166
H 1.2218 -0.3092 -2.4064
H 1.0511 3.1110 -2.2044
O 1.0764 2.2150 -2.5640

Structure: O=C(O)CCC(=O)OC(=O)CS